# Computed bonds broken and formed (gas phase, 298.15 K, bond dissociation enthalpies in kJ/mol, ±1.9 kJ/mol)

CC(N=[N+]=[N-])B(O)O + [H][H] (hydrogen) → C (methane) + [N-]=[N+]=NCB(O)O; broken C-C in CC(N=[N+]=[N-])B(O)O 313.5, H-H in [H][H] (hydrogen) 435.4; formed C-H in C (methane) 438.0, C-H in [N-]=[N+]=NCB(O)O 357.1; ΔH 748.9 - 795.1 = -46.2 kJ/mol